**Electron affinities of radicals, calculated (isolated molecules, 298.15 K, from a machine-learned potential, ±0.8 kcal/mol)**

radical	anion	electron affinity (kcal/mol)
CCC1(C(F)(F)F)OC(F)(S([NH])(=O)=O)OC1(N(C)C)S(C)(=O)=O	CCC1(C(F)(F)F)OC(F)(S([NH-])(=O)=O)OC1(N(C)C)S(C)(=O)=O	95.1
[CH2]S(=O)(=O)C1(N(C)C)OC(F)(S(N)(=O)=O)OC1(CC)C(F)(F)F	[CH2-]S(=O)(=O)C1(N(C)C)OC(F)(S(N)(=O)=O)OC1(CC)C(F)(F)F	76.3
CCC1(C([NH])=O)CC1	CCC1(C([NH-])=O)CC1	66.8